**Reaction energies (calculated, isolated molecules, 298.15 K, machine-learned potential, ±3 kJ/mol)**

{"reaction": "CP(C)C1CNC(C(=O)O)C1 + CO ⇌ COC(=O)C1CC(P(C)C)CN1 + O", "type": "esterification with methanol", "delta_h_kj_per_mol": -14.5, "delta_g_kj_per_mol": -10.6}
{"reaction": "CP(C)C1CNC(C(=O)O)C1 + ClCl ⇌ CP(C)C1(Cl)CNC(C(=O)O)C1 + Cl", "type": "chlorination of a saturated carbon", "delta_h_kj_per_mol": -133.4, "delta_g_kj_per_mol": -128.6}
{"reaction": "CP(C)C1CNC(C(=O)O)C1 + CN ⇌ CNC(=O)C1CC(P(C)C)CN1 + O", "type": "condensation of the acid with methylamine", "delta_h_kj_per_mol": -32.3, "delta_g_kj_per_mol": -29.4}
{"reaction": "CP(C)C1CNC(C(=O)O)C1 ⇌ CP(C)C1CCNC1 + O=C=O", "type": "loss of carbon dioxide", "delta_h_kj_per_mol": -9.7, "delta_g_kj_per_mol": -56.1}